## Bond strengths, calculated (gas phase, 298.15 K, some bonds left out, from a machine-learned potential, ±0.5 kcal/mol)

### O=C(CBr)OC(=O)CCF

bond	radicals formed	bond dissociation enthalpy (kcal/mol)
C-C	O=[C]OC(=O)CCF + [CH2]Br	86.3
C-Br	[CH2]C(=O)OC(=O)CCF + [Br] (bromine atom)	62.2
C-O	O=[C]CBr + [O]C(=O)CCF	88.6
C-O	[O]C(=O)CBr + O=[C]CCF	91.2
C-C	O=[C]OC(=O)CBr + [CH2]CF	91.7
C-C	[CH2]C(=O)OC(=O)CBr + [CH2]F	87.3
C-F	[CH2]CC(=O)OC(=O)CBr + [F] (fluorine atom)	111.7
C-H	O=C([CH]Br)OC(=O)CCF + [H] (hydrogen atom)	92.8
C-H	O=C([CH]CF)OC(=O)CBr + [H] (hydrogen atom)	95.6
C-H	O=C(CBr)OC(=O)C[CH]F + [H] (hydrogen atom)	100.4

### CSC1CC1C=COc1ccccc1

bond	radicals formed	bond dissociation enthalpy (kcal/mol)
C-S	[CH3] (methyl radical) + [S]C1CC1C=COc1ccccc1	71.3
C-S	C[S] + [CH]1CC1C=COc1ccccc1	83.4
C-C	CSC1[CH]C1 + [CH]=COc1ccccc1	114.1
C-O	[CH]=CC1CC1SC + [O]c1ccccc1 (phenoxy radical)	80.3
C-O	CSC1CC1C=C[O] + [c]1ccccc1 (phenyl radical)	74.3
C-H	[CH2]SC1CC1C=COc1ccccc1 + [H] (hydrogen atom)	94.4
C-H	CS[C]1CC1C=COc1ccccc1 + [H] (hydrogen atom)	99.0
C-H	CSC1[CH]C1C=COc1ccccc1 + [H] (hydrogen atom)	108.3
C-H	CSC1C[C]1C=COc1ccccc1 + [H] (hydrogen atom)	94.7
C-H	CSC1CC1[C]=COc1ccccc1 + [H] (hydrogen atom)	110.7
C-H	CSC1CC1C=[C]Oc1ccccc1 + [H] (hydrogen atom)	109.6
C-H	CSC1CC1C=COc1[c]cccc1 + [H] (hydrogen atom)	115.0
C-H	CSC1CC1C=COc1c[c]ccc1 + [H] (hydrogen atom)	112.9
C-H	CSC1CC1C=COc1cc[c]cc1 + [H] (hydrogen atom)	113.8

### C=NC(=O)CCCO

bond	radicals formed	bond dissociation enthalpy (kcal/mol)
C-N	C=[N] + O=[C]CCCO	75.3
C-C	C=N[C]=O + [CH2]CCO	72.8
C-C	[CH2]C(=O)N=C + [CH2]CO	86.8
C-C	[CH2]CC(=O)N=C + [CH2]O	88.4
C-O	[CH2]CCC(=O)N=C + [OH] (hydroxyl radical)	96.5
C-H	[CH]=NC(=O)CCCO + [H] (hydrogen atom)	99.0
C-H	C=NC(=O)[CH]CCO + [H] (hydrogen atom)	92.9
C-H	C=NC(=O)C[CH]CO + [H] (hydrogen atom)	99.8
C-H	C=NC(=O)CC[CH]O + [H] (hydrogen atom)	94.1
O-H	C=NC(=O)CCC[O] + [H] (hydrogen atom)	105.8

### CC(C)c1cccc2ccc(C(F)(F)F)cc12

bond	radicals formed	bond dissociation enthalpy (kcal/mol)
C-C	[CH3] (methyl radical) + C[CH]c1cccc2ccc(C(F)(F)F)cc12	75.1
C-C	C[CH]C (isopropyl radical) + FC(F)(F)c1ccc2ccc[c]c2c1	100.4
C-C	CC(C)c1cccc2cc[c]cc12 + F[C](F)F	111.1
C-F	CC(C)c1cccc2ccc([C](F)F)cc12 + [F] (fluorine atom)	118.5
C-H	[CH2]C(C)c1cccc2ccc(C(F)(F)F)cc12 + [H] (hydrogen atom)	101.5
C-H	C[C](C)c1cccc2ccc(C(F)(F)F)cc12 + [H] (hydrogen atom)	88.9
C-H	CC(C)c1[c]ccc2ccc(C(F)(F)F)cc12 + [H] (hydrogen atom)	111.7
C-H	CC(C)c1c[c]cc2ccc(C(F)(F)F)cc12 + [H] (hydrogen atom)	112.6
C-H	CC(C)c1cc[c]c2ccc(C(F)(F)F)cc12 + [H] (hydrogen atom)	113.5
C-H	CC(C)c1cccc2[c]cc(C(F)(F)F)cc12 + [H] (hydrogen atom)	113.4
C-H	CC(C)c1cccc2c[c]c(C(F)(F)F)cc12 + [H] (hydrogen atom)	114.3
C-H	CC(C)c1cccc2ccc(C(F)(F)F)[c]c12 + [H] (hydrogen atom)	112.7

### C=CC([SiH3])OC(C)=N

bond	radicals formed	bond dissociation enthalpy (kcal/mol)
C-C	[CH]=C (vinyl radical) + CC(=N)O[CH][SiH3]	92.3
C-Si	C=C[CH]OC(C)=N + [SiH3]	66.3
C-O	C=C[CH][SiH3] + CC(=N)[O]	61.2
C-O	C=CC([O])[SiH3] + C[C]=N	88.6
C-C	C=CC([SiH3])O[C]=N + [CH3] (methyl radical)	96.1
C-H	[CH]=CC([SiH3])OC(C)=N + [H] (hydrogen atom)	111.8
C-H	C=[C]C([SiH3])OC(C)=N + [H] (hydrogen atom)	108.6
C-H	C=C[C]([SiH3])OC(C)=N + [H] (hydrogen atom)	78.1
C-H	[CH2]C(=N)OC([SiH3])C=C + [H] (hydrogen atom)	96.6
N-H	C=CC([SiH3])OC(C)=[N] + [H] (hydrogen atom)	99.5

### OB(O)PCCF

bond	radicals formed	bond dissociation enthalpy (kcal/mol)
B-O	[OH] (hydroxyl radical) + O[B]PCCF	146.5
B-P	O[B]O + FCC[PH]	83.8
C-P	OB(O)[PH] + [CH2]CF	73.1
C-C	[CH2]PB(O)O + [CH2]F	87.2
C-F	[CH2]CPB(O)O + [F] (fluorine atom)	111.5
O-H	[O]B(O)PCCF + [H] (hydrogen atom)	101.7
P-H	OB(O)[P]CCF + [H] (hydrogen atom)	82.4
C-H	OB(O)P[CH]CF + [H] (hydrogen atom)	95.2
C-H	OB(O)PC[CH]F + [H] (hydrogen atom)	99.7